Calculated conformers of NC(=O)c1cnc(C(=O)NC(=O)O)cn1 (isolated molecules, atoms numbered as in the SMILES, hydrogens last, from a machine-learned potential, ±0.1 kcal/mol)

conformer: shape | relative energy (kcal/mol)
1: H16-N1-C2-O3 180°; N1-C2-C4-C5 179°; N6-C7-C8-O9 179°; C7-C8-N10-C11 180°; C8-N10-C11-O12 180°; hydrogen bond O13-H···O9 1.72 Å | 0.00
2: H16-N1-C2-O3 -1°; N1-C2-C4-C5 179°; N6-C7-C8-O9 -179°; C7-C8-N10-C11 -179°; C8-N10-C11-O12 179° | 5.13